# Enthalpies of isomers, computed (isolated molecules, 298.15 K)

## C6H7BO2S (±0.02 eV)

isomer: relative enthalpy (eV)
OB(O)c1cccc(S)c1: 0.000
OB(O)/C=C/c1cccs1: 0.615
OB(O)c1scc2c1CC2: 1.540

## C13H18N2O3S2 (±0.013 eV)

CO[C@H]1NCS[C@H](S)[C@H]1OC(=O)c1ccccc1CN: 0.000
CO[C@H]1NCS[C@H](S)[C@@H]1OC(=O)c1ccccc1CN: 0.039
CO[C@H]1NCS[C@@H](S)[C@@H]1OC(=O)c1ccccc1CN: 0.118
CO[C@H]1NCS[C@@H](S)[C@H]1OC(=O)c1ccccc1CN: 0.157

## C11H12O2 (±0.01 eV)

CC(=O)[C@H](O)/C=C/c1ccccc1: 0.000
CC(=O)[C@H](O)/C=C\c1ccccc1: 0.081

## C8H17NOSi (±0.009 eV)

CC[C@H]1NC(=O)[C@@H]1[Si](C)(C)C: 0.000
CC[C@H]1NC(=O)[C@H]1[Si](C)(C)C: 0.086

## C7H10O2 (±0.008 eV)

CO[C@H]1C=C([C@H]2CO2)C1: 0.000
CO[C@H]1C=C([C@@H]2CO2)C1: 0.039

## C4H10BNO4 (±0.009 eV)

N[C@](O)(C[C@@H]1CO1)B(O)O: 0.000
N[C@](O)(C[C@H]1CO1)B(O)O: 0.088